# Conformers of N#Cc1oc(C[C@H]2CNC[C@H]3NCCCCC[C@H]23)cc1F (calculated, gas phase, atoms numbered as in the SMILES, hydrogens last, machine-learned potential, ±0.4 kJ/mol)

conformer: shape | relative energy (kJ/mol)
1: O4-C5-C6-C7 68°; C5-C6-C7-C8 -82°; C6 on C7 equatorial; N12 on C11 equatorial; C17 on C18 equatorial | 0.0
2: O4-C5-C6-C7 -82°; C5-C6-C7-C8 -70°; C6 on C7 equatorial; N12 on C11 equatorial; C17 on C18 equatorial | 0.5
3: O4-C5-C6-C7 59°; C5-C6-C7-C8 58°; C6 on C7 equatorial; N12 on C11 equatorial; C17 on C18 equatorial | 2.2
4: O4-C5-C6-C7 -163°; C5-C6-C7-C8 73°; C6 on C7 equatorial; N12 on C11 equatorial; C17 on C18 equatorial | 4.2
5: O4-C5-C6-C7 165°; C5-C6-C7-C8 140°; C6 on C7 equatorial; N12 on C11 equatorial; C17 on C18 equatorial | 8.4